Bond strengths (calculated, gas phase, 298.15 K, ±0.4 kcal/mol)

CC#CC#CCCC#N

| bond | radicals formed | bond dissociation enthalpy (kcal/mol) |
| --- | --- | --- |
| C-C | [C]#CC + [C]#CCCC#N | 163.3 |
| C-C | [CH3] + [C]#CC#CCCC#N | 125.4 |
| C-C | [C]#CC#CC + [CH2]CC#N | 123.0 |
| C-C | [CH2]CC#CC#CC + [C]#N | 120.9 |
| C-H | CC#CC#CC[CH]C#N + [H] | 94.2 |
| C-H | [CH2]C#CC#CCCC#N + [H] | 88.7 |
| C-H | CC#CC#C[CH]CC#N + [H] | 87.2 |
| C-C | [CH2]C#CC#CC + [CH2]C#N | 68.3 |

CC#CC#N

| bond | radicals formed | bond dissociation enthalpy (kcal/mol) |
| --- | --- | --- |
| C-C | [C]#CC + [C]#N | 153.9 |
| C-C | [CH3] + [C]#CC#N | 130.7 |
| C-H | [CH2]C#CC#N + [H] | 90.7 |

CC#CC(=O)OC

| bond | radicals formed | bond dissociation enthalpy (kcal/mol) |
| --- | --- | --- |
| C-C | [CH3] + [C]#CC(=O)OC | 127.8 |
| C-C | [C]#CC + CO[C]=O | 123.1 |
| C-H | [CH2]OC(=O)C#CC + [H] | 99.3 |
| C-O | CC#C[C]=O + C[O] | 96.7 |
| C-H | [CH2]C#CC(=O)OC + [H] | 91.0 |
| C-O | CC#CC([O])=O + [CH3] | 87.0 |